Computed geometry and vibrations (isolated molecules, Å, at the energy minimum):

**COc1ccc(C[C@H](C)OC(=O)CO)cc1, C12H16O4**

32
COc1ccc(C[C@H](C)OC(=O)CO)cc1
C -1.0068 0.7531 -0.3308
C 1.0726 -2.4022 -0.7620
H -1.7415 -3.8039 0.4823
C -0.2084 5.0454 -0.2582
H 1.3001 5.0646 -1.4244
H 1.8287 -6.1740 -0.5752
H -0.2049 5.4787 0.7438
H 1.9276 -4.8407 -1.7451
H 2.0613 -2.6531 -1.1130
O 0.4950 -4.7113 -0.2495
C -1.0751 -3.0269 0.1358
C -0.9234 1.1217 2.1800
H 2.5630 -4.6290 -0.0948
C -1.4660 -1.6984 0.1176
H -1.2311 5.1006 -0.6390
H -1.9923 1.3282 2.2213
H 0.7127 1.3681 0.7984
O 0.6786 5.7275 -1.0993
C 1.7805 -5.0970 -0.6946
H -2.0916 0.8507 -0.2566
H -0.4288 1.6803 2.9716
H -2.4588 -1.4345 0.4599
H -0.7663 0.0583 2.3509
C 0.6594 -1.0711 -0.7753
C 0.1998 -3.3851 -0.3034
C 0.1703 3.5889 -0.1505
H -0.6896 1.2269 -1.2601
O 1.1006 3.1124 -0.7570
H 1.3414 -0.3127 -1.1402
C -0.6064 -0.6964 -0.3383
O -0.6334 2.9251 0.6747
C -0.3673 1.5058 0.8310

Vibrational wavenumbers, cm⁻¹: 23, 38, 46, 68, 73, 99, 105, 162, 179, 227, 238, 260, 265, 329, 341, 359, 373, 394, 424, 444, 451, 505, 533, 578, 598, 647, 722, 728, 775, 828, 836, 856, 873, 905, 925, 955, 969, 977, 1032, 1047, 1082, 1088, 1093, 1133, 1135, 1177, 1183, 1197, 1213, 1233, 1254, 1260, 1273, 1290, 1324, 1329, 1335, 1349, 1384, 1398, 1424, 1456, 1479, 1480, 1489, 1499, 1504, 1507, 1508, 1518, 1556, 1630, 1665, 1780, 3022, 3037, 3046, 3048, 3075, 3087, 3090, 3103, 3131, 3139, 3159, 3169, 3173, 3205, 3220, 3751
Zero-point energy: 167.1 kcal/mol
Entropy at 298.15 K (vibrations below 60 cm^-1 counted as 60): 541.8 J/(mol K)
Rotational constants (GHz): 1.417, 0.192, 0.178

**O=C(Nc1cccnc1)Nc1ncn[nH]1, C8H8N6O**

23
O=C(Nc1cccnc1)Nc1ncn[nH]1
O -1.4400 -0.2511 2.0193
H 2.9047 -1.0362 3.6705
C -1.8004 0.8476 -3.3550
N 3.6001 -0.4397 0.4399
N -1.2452 0.5492 -2.1422
H -3.1735 0.2275 0.4908
C 2.7147 -0.8042 2.6327
H 4.7876 -0.8868 2.0598
H 2.2346 -0.0060 -1.0342
C 1.4140 -0.5888 2.1934
H -1.2160 0.9645 -4.2495
C -2.2967 0.5001 -1.3474
C 3.7690 -0.7222 1.7358
N -0.0066 -0.0506 0.2335
H -0.0060 0.1473 -0.7641
N -3.1037 0.9836 -3.3580
H 0.5716 -0.6444 2.8613
N -3.4150 0.7552 -2.0484
C -1.2135 -0.0447 0.8446
H -4.3693 0.7949 -1.7424
C 2.3580 -0.2342 0.0192
C 1.2310 -0.2945 0.8455
N -2.2995 0.2336 -0.0051

Vibrational wavenumbers, cm⁻¹: 31, 40, 85, 88, 97, 210, 248, 284, 305, 345, 414, 428, 447, 472, 515, 546, 630, 673, 712, 725, 731, 743, 772, 821, 836, 895, 903, 927, 963, 978, 1005, 1012, 1039, 1064, 1084, 1109, 1140, 1216, 1224, 1250, 1262, 1299, 1312, 1335, 1369, 1428, 1453, 1475, 1521, 1588, 1608, 1634, 1643, 1669, 1784, 3148, 3182, 3206, 3254, 3281, 3414, 3647, 3679
Zero-point energy: 108.9 kcal/mol
Entropy at 298.15 K (vibrations below 60 cm^-1 counted as 60): 461.5 J/(mol K)
Rotational constants (GHz): 1.554, 0.307, 0.256

**CC[C@H](CN)c1ccc(CO)cn1, C10H16N2O**

29
CC[C@H](CN)c1ccc(CO)cn1
H -2.5124 -0.4898 -1.4650
C 1.1516 -0.8830 1.0780
C -2.4259 2.1113 -2.2944
C -1.4532 1.3757 -1.4174
H 3.3753 -1.1142 -0.5930
N -0.0089 -0.1312 3.1087
C 1.6850 -2.1061 0.3321
C -1.6459 0.0401 -1.0840
H -1.9394 2.4414 -3.2110
H 0.8368 -2.7192 0.0234
H 1.9905 -0.2544 1.3882
H -0.4379 -1.9446 2.0340
H 2.9241 -2.6325 -1.3659
H -3.3228 3.0550 -0.8526
N -0.8249 -0.6685 -0.3047
H -0.4382 -0.4194 3.9776
H -0.7150 0.3872 2.6010
C -0.3314 2.0101 -0.8875
H 1.9428 -1.1924 -1.6163
C 0.2542 -0.0539 0.1919
C 0.5281 1.2893 -0.0756
H 1.0677 -1.8996 2.9577
H -0.1488 3.0541 -1.1049
H -3.2450 1.4434 -2.5747
H 2.2781 -2.7018 1.0296
H 1.4046 1.7509 0.3566
C 0.3980 -1.3046 2.3356
C 2.5300 -1.7412 -0.8799
O -2.9172 3.2982 -1.6875

Vibrational wavenumbers, cm⁻¹: 22, 40, 54, 88, 112, 153, 168, 174, 234, 246, 265, 291, 347, 376, 396, 412, 447, 488, 561, 616, 647, 719, 790, 804, 845, 855, 867, 932, 949, 958, 984, 998, 1020, 1042, 1065, 1074, 1100, 1125, 1143, 1156, 1181, 1203, 1231, 1252, 1271, 1275, 1299, 1329, 1343, 1360, 1380, 1397, 1416, 1419, 1425, 1442, 1492, 1507, 1510, 1512, 1515, 1528, 1612, 1649, 1659, 3005, 3026, 3033, 3036, 3042, 3076, 3083, 3097, 3108, 3115, 3149, 3184, 3201, 3498, 3583, 3834
Zero-point energy: 158.4 kcal/mol
Entropy at 298.15 K (vibrations below 60 cm^-1 counted as 60): 490.8 J/(mol K)
Rotational constants (GHz): 1.381, 0.442, 0.388

**CCC[P@](C)CC(C)(C)[C@H]1CCC[C@@H](C(C)(C)C)N1, C17H36NP**

55
CCC[P@](C)CC(C)(C)[C@H]1CCC[C@@H](C(C)(C)C)N1
C 0.4401 -0.0100 -1.9971
H 2.4254 1.9103 -1.3551
H 1.1892 3.2731 0.5124
H 0.1250 3.6007 2.7454
H 4.6424 -2.0074 -1.8343
H 1.0150 -2.6126 -2.9573
H 1.0383 0.8218 0.4532
C -2.3901 -0.3829 2.2407
H 0.7733 -1.4732 0.6882
C 4.4814 -2.7279 -2.6352
H -3.3192 -1.2670 3.9753
C 2.0047 -2.1702 -2.8070
H -3.0436 -2.4047 1.8383
H 1.0035 2.0860 2.6414
H -1.9963 -1.7230 0.5808
H 2.9383 -4.0050 -3.4100
H 0.5304 0.0480 -3.0864
C 1.1173 -2.0673 -0.1566
H -1.8279 1.1799 0.1394
H -0.7887 2.1128 -3.1886
H -3.6475 0.2087 0.5602
C -2.1704 -1.7769 1.6534
H -3.8557 1.2205 2.0007
H 1.7005 2.1273 -2.9476
C -1.1605 0.4974 1.9228
H -2.0151 2.4247 2.3737
C 3.0560 -3.2637 -2.6172
H -0.5616 3.4044 0.3817
H -1.6259 -0.8400 4.2241
H 5.2055 -3.5333 -2.5199
H -0.2786 -0.0690 2.2527
P 1.9105 -0.9708 -1.4020
C -1.1288 1.8436 2.6488
H 2.8721 -3.7922 -1.6789
H 1.8429 -2.7927 0.2103
C 0.1822 1.4008 0.0799
H 4.6883 -2.2224 -3.5794
C 0.2513 2.7725 0.7536
H -1.3061 -2.2588 2.1146
H -4.5270 -0.4053 1.9498
H -0.4671 -0.5756 -1.7726
C 1.5278 2.2432 -1.8761
C 0.1256 2.6210 2.2655
C -3.6733 0.2040 1.6504
H -1.1237 3.0573 -1.7415
H 0.2589 -2.5970 -0.5746
H 1.3834 3.3049 -1.6789
H 2.2411 -1.5928 -3.7055
H -1.1568 1.7014 3.7293
C -0.9361 2.0476 -2.1095
C -2.5575 -0.5183 3.7543
H -2.8685 0.4173 4.2176
C 0.3033 1.4265 -1.4592
N -1.0214 0.6631 0.4733
H -1.8266 1.4412 -1.9409

Vibrational wavenumbers, cm⁻¹: 25, 29, 46, 58, 66, 99, 113, 118, 136, 142, 168, 191, 206, 222, 234, 240, 249, 257, 264, 271, 283, 284, 293, 305, 315, 336, 339, 352, 357, 382, 397, 428, 444, 458, 474, 490, 526, 549, 571, 659, 701, 744, 768, 779, 784, 792, 815, 824, 867, 888, 896, 911, 913, 917, 930, 948, 951, 953, 958, 960, 972, 994, 1016, 1030, 1041, 1049, 1055, 1059, 1090, 1096, 1108, 1128, 1139, 1158, 1170, 1184, 1218, 1234, 1241, 1255, 1264, 1265, 1280, 1295, 1304, 1309, 1320, 1329, 1331, 1339, 1350, 1374, 1384, 1386, 1388, 1396, 1398, 1398, 1402, 1416, 1418, 1426, 1440, 1457, 1466, 1470, 1474, 1485, 1488, 1490, 1493, 1496, 1498, 1501, 1502, 1504, 1505, 1511, 1513, 1516, 1519, 1524, 1528, 2975, 2981, 3006, 3014, 3015, 3018, 3021, 3023, 3024, 3026, 3026, 3030, 3030, 3032, 3035, 3058, 3068, 3073, 3074, 3085, 3087, 3092, 3097, 3098, 3101, 3102, 3105, 3107, 3108, 3111, 3113, 3117, 3119, 3128, 3136, 3495
Zero-point energy: 318.5 kcal/mol
Entropy at 298.15 K (vibrations below 60 cm^-1 counted as 60): 664.8 J/(mol K)
Rotational constants (GHz): 0.481, 0.196, 0.165

**CCC[P@](C)CC(C)(C)[C@@H]1CCC[C@H](C(C)(C)C)N1, C17H36NP**

55
CCC[P@](C)CC(C)(C)[C@@H]1CCC[C@H](C(C)(C)C)N1
H 2.3181 -4.4109 -2.9746
H -1.3836 3.3041 1.4751
H 3.2743 -3.4622 -4.1079
H 1.8133 -2.3267 -1.6731
H 1.4724 3.7030 3.8857
H -1.4726 3.3513 3.2390
N -0.6203 0.8008 0.9722
H 1.9611 0.6433 -3.4037
H -2.1361 -2.1640 1.5210
C 2.1099 -2.2711 -2.7221
H -2.5785 0.9255 -0.8031
H 0.6020 1.6282 -3.9676
H 0.8455 0.4232 2.4507
H 0.8284 -0.4404 -1.2476
C 1.0926 2.6843 3.7989
H -2.1999 -1.2108 3.8258
H 2.1791 2.1245 1.2965
H -3.4345 -0.6124 -0.6436
H 1.9399 2.0012 3.8852
H 0.2180 -3.0011 -3.4409
H -2.7700 -0.1421 -2.2063
C -0.8874 -0.6094 0.6889
C -1.4405 -0.8897 3.1115
H 1.3339 0.4494 -5.0525
H 0.0477 1.1356 0.2928
C -1.0857 0.5738 3.3377
C -0.1533 -0.1977 -1.6679
P -0.1746 -0.6143 -3.4737
H 0.4257 2.5093 4.6416
C -0.8072 3.4697 2.3841
H -0.2429 0.8932 -1.6573
C 0.3775 2.5080 2.4591
H -1.9881 1.1810 3.2403
H 1.1629 -2.1798 -4.6542
C -2.5967 -0.1135 -1.1301
C 0.8704 -2.1397 -3.5995
C 1.0582 0.6400 -4.0154
H -2.8571 -0.5532 1.5334
C -1.3992 -2.3000 -1.0894
H -1.6650 -2.4579 -2.1354
H 1.8214 3.8344 1.5466
C -1.2743 -0.8041 -0.7980
H -0.4475 4.5001 2.3859
H 2.7380 -1.3832 -2.8202
C -0.0651 1.0358 2.3053
C 1.3732 2.8601 1.3494
C 2.9232 -3.5097 -3.0770
C -1.9283 -1.1070 1.6850
H 0.0295 -1.2105 0.8482
H 0.8938 2.9228 0.3716
H -0.4631 -2.8254 -0.8882
H -2.1824 -2.7570 -0.4870
H -0.6941 0.7121 4.3452
H 3.7932 -3.6137 -2.4295
H -0.5547 -1.5074 3.2890

Vibrational wavenumbers, cm⁻¹: 24, 31, 46, 56, 70, 82, 107, 119, 133, 150, 185, 200, 210, 217, 229, 250, 253, 255, 260, 268, 273, 281, 290, 299, 303, 327, 343, 353, 359, 384, 393, 402, 432, 456, 462, 501, 530, 569, 600, 683, 707, 726, 739, 772, 788, 805, 825, 847, 859, 872, 901, 905, 915, 919, 928, 949, 951, 953, 958, 968, 984, 992, 1018, 1036, 1042, 1055, 1062, 1064, 1087, 1097, 1110, 1136, 1152, 1160, 1173, 1203, 1220, 1242, 1254, 1260, 1264, 1266, 1286, 1293, 1300, 1306, 1322, 1335, 1343, 1344, 1352, 1371, 1375, 1386, 1388, 1397, 1399, 1405, 1414, 1415, 1418, 1428, 1456, 1460, 1474, 1478, 1479, 1485, 1487, 1490, 1493, 1495, 1498, 1500, 1504, 1506, 1507, 1510, 1513, 1515, 1522, 1526, 1536, 2867, 2877, 3003, 3017, 3018, 3019, 3025, 3026, 3027, 3032, 3032, 3034, 3036, 3043, 3044, 3054, 3064, 3075, 3081, 3093, 3096, 3097, 3098, 3098, 3100, 3105, 3109, 3109, 3112, 3112, 3118, 3120, 3121, 3122, 3123, 3557
Zero-point energy: 318.7 kcal/mol
Entropy at 298.15 K (vibrations below 60 cm^-1 counted as 60): 666.4 J/(mol K)
Rotational constants (GHz): 0.485, 0.173, 0.160

**O=[N+]([O-])N1CCCCC1, C5H10N2O2**

19
O=[N+]([O-])N1CCCCC1
N -0.5496 1.1706 -0.1708
C 0.9089 -0.3133 1.1513
H 1.8104 -0.0108 0.6140
C -0.0633 0.8594 1.1755
H 0.5758 -0.9079 -1.5783
H -2.0620 -0.2013 -0.2157
O 0.2197 1.7750 -2.1752
C -0.2543 -1.1602 -0.9147
H -0.5552 -1.8879 1.0869
H 0.3756 1.7535 1.6013
O 1.2247 2.5033 -0.3945
H -1.5443 0.3545 -1.8085
H -0.7800 -2.0037 -1.3629
C -1.1953 0.0351 -0.8339
C 0.2732 -1.5241 0.4715
H -0.9554 0.6046 1.7488
N 0.3687 1.8449 -0.9650
H 1.2075 -0.5541 2.1719
H 0.9948 -2.3374 0.3981

Vibrational wavenumbers, cm⁻¹: 93, 107, 182, 286, 399, 403, 434, 461, 549, 611, 614, 782, 812, 826, 860, 868, 909, 960, 972, 1040, 1052, 1084, 1142, 1186, 1194, 1272, 1287, 1326, 1326, 1360, 1364, 1386, 1389, 1391, 1409, 1481, 1490, 1493, 1497, 1511, 1606, 3022, 3043, 3044, 3065, 3070, 3088, 3095, 3099, 3168, 3169
Zero-point energy: 101.9 kcal/mol
Entropy at 298.15 K (vibrations below 60 cm^-1 counted as 60): 362.6 J/(mol K)
Rotational constants (GHz): 2.706, 1.541, 1.222